Computed reaction enthalpies from bond strengths (gas phase, 298.15 K, bond dissociation enthalpies in kJ/mol, ±1.9 kJ/mol)

C1CC(C2CC2)C1 + N → NC1CC1C1CCC1 + [H][H]
Broken: C-H in C1CC(C2CC2)C1 454.8, N-H in N 448.6
Formed: C-N in NC1CC1C1CCC1 399.7, H-H in [H][H] 435.4
ΔH = 903.4 - 835.1 = 68.3 kJ/mol